Bond lengths and angles (calculated, isolated molecules, atoms numbered as in the SMILES, hydrogens last)

**OCCc1ncc(OC(F)(F)F)nn1**

bond	length (Å)
O1-C2	1.411
C2-C3	1.520
C3-C4	1.499
C4:N5	1.356
N5:C6	1.308
C6:C7	1.405
C7-O8	1.365
O8-C9	1.370
C9-F10	1.319
C9-F11	1.321
C9-F12	1.321
C7:N13	1.302
N13:N14	1.344
N14:C4	1.323

angle	value (degrees)
O1-C2-C3	112.7
C2-C3-C4	114.3
C3-C4-N5	116.8
C3-C4-N14	118.2
N5-C4-N14	125.0
C4-N5-C6	115.8
N5-C6-C7	119.5
C6-C7-O8	115.8
C6-C7-N13	123.0
O8-C7-N13	121.2
C7-O8-C9	119.9
O8-C9-F10	105.9
O8-C9-F11	112.1
O8-C9-F12	112.2

**C=CC/C=N\CCO**

bond	length (Å)
C1=C2	1.332
C2-C3	1.506
C3-C4	1.504
C4=N5	1.270
N5-C6	1.460
C6-C7	1.517
C7-O8	1.411

angle	value (degrees)
C1-C2-C3	125.5
C2-C3-C4	113.5
C3-C4-N5	127.3
C4-N5-C6	119.4
N5-C6-C7	107.4
C6-C7-O8	110.7

**OB(O)n1cccn1**

bond	length (Å)
O1-B2	1.355
B2-O3	1.350
B2-N4	1.459
N4:C5	1.361
C5:C6	1.370
C6:C7	1.414
C7:N8	1.321
N8:N4	1.363

angle	value (degrees)
O1-B2-O3	123.5
O1-B2-N4	117.3
O3-B2-N4	119.2
B2-N4-C5	130.6
B2-N4-N8	118.2
C5-N4-N8	111.2
N4-C5-C6	107.4
C5-C6-C7	104.5
C6-C7-N8	111.7
C7-N8-N4	105.2

**CC(C)(C)/C=C/[C@@H]1C[C@H]1[N+](=O)[O-]**

bond	length (Å)
C1-C2	1.532
C2-C3	1.524
C2-C4	1.532
C2-C5	1.506
C5=C6	1.333
C6-C7	1.483
C7-C8	1.493
C8-C9	1.500
C9-N10	1.461
N10=O11	1.223
N10-O12	1.222
C9-C7	1.509

angle	value (degrees)
C1-C2-C3	109.4
C1-C2-C4	109.0
C1-C2-C5	108.1
C3-C2-C4	109.5
C3-C2-C5	112.5
C4-C2-C5	108.2
C2-C5-C6	126.9
C5-C6-C7	124.3
C6-C7-C8	122.6
C6-C7-C9	118.1
C8-C7-C9	59.9
C7-C8-C9	60.6
C8-C9-N10	117.7
C8-C9-C7	59.5

**CC(C)(C)/C=C\[C@@H]1C[C@@H]1[N+](=O)[O-]**

bond	length (Å)
C1-C2	1.526
C2-C3	1.534
C2-C4	1.532
C2-C5	1.508
C5=C6	1.338
C6-C7	1.489
C7-C8	1.498
C8-C9	1.491
C9-N10	1.461
N10=O11	1.225
N10-O12	1.220
C9-C7	1.519

angle	value (degrees)
C1-C2-C3	108.9
C1-C2-C4	108.7
C1-C2-C5	115.2
C3-C2-C4	108.9
C3-C2-C5	107.3
C4-C2-C5	107.6
C2-C5-C6	132.7
C5-C6-C7	128.4
C6-C7-C8	119.5
C6-C7-C9	120.8
C8-C7-C9	59.2
C7-C8-C9	61.1
C8-C9-N10	119.2
C8-C9-C7	59.7

**CC(C)(C)/C=C\[C@@H]1C[C@H]1[N+](=O)[O-]**

bond	length (Å)
C1-C2	1.532
C2-C3	1.530
C2-C4	1.532
C2-C5	1.517
C5=C6	1.338
C6-C7	1.475
C7-C8	1.500
C8-C9	1.494
C9-N10	1.462
N10=O11	1.223
N10-O12	1.222
C9-C7	1.512

angle	value (degrees)
C1-C2-C3	108.2
C1-C2-C4	110.2
C1-C2-C5	111.1
C3-C2-C4	108.2
C3-C2-C5	107.9
C4-C2-C5	111.1
C2-C5-C6	129.1
C5-C6-C7	127.7
C6-C7-C8	119.8
C6-C7-C9	117.4
C8-C7-C9	59.5
C7-C8-C9	60.7
C8-C9-N10	117.6
C8-C9-C7	59.9